## Isomers, computed (gas phase, 298.15 K)

### C18H27FN2OS (±1.4 kJ/mol)

| isomer | relative enthalpy (kJ/mol) |
| --- | --- |
| C#CCS[C@@H]1NC[C@@](C=C)(C(=O)[C@@H]2CCC[C@H](NC)C2)C[C@H]1F | 5 |
| C#CCS[C@@H]1NC[C@@](C=C)(C(=O)[C@H]2CCC[C@H](NC)C2)C[C@@H]1F | 0 |
| C#CCS[C@@H]1NC[C@@](C=C)(C(=O)[C@H]2CCC[C@H](NC)C2)C[C@H]1F | 4 |
| C#CCS[C@@H]1NC[C@](C=C)(C(=O)[C@@H]2CCC[C@@H](NC)C2)C[C@@H]1F | 8 |

### C5H10NP (±1.4 kJ/mol)

| isomer | relative enthalpy (kJ/mol) |
| --- | --- |
| CP(C)/C=C/C=N | 85 |
| C=C/C=N/P(C)C | 65 |
| C#CCC[P@@H]CN | 211 |
| C[C@@H](C#N)P(C)C | 0 |
| CP(C)CCC#N | 10 |

### C10H18BrN3O3 (±3 kJ/mol)

| isomer | relative enthalpy (kJ/mol) |
| --- | --- |
| N[C@@H](Br)N1C[C@@H]2C[C@@H](CCO)[C@H]([N+](=O)[O-])[C@@H]2C1 | 93 |
| C[C@@H](CO)C[C@@H](NN)c1ncoc1[C@H](Br)CO | 0 |

### C4H8BNO3S (±0.8 kJ/mol)

| isomer | relative enthalpy (kJ/mol) |
| --- | --- |
| CS[C@@H]1C(=O)N[C@@H]1B(O)O | 0 |
| CS[C@@H]1C(=O)N[C@H]1B(O)O | 4 |

### C6H6FN3O2S2 (±1 kJ/mol)

| isomer | relative enthalpy (kJ/mol) |
| --- | --- |
| O=CCS[C@@H](/C(F)=C/O)c1nnns1 | 13 |
| O=CCS[C@@H](/C(F)=C\O)c1nnns1 | 0 |

### C7H12O5 (±0.9 kJ/mol)

| isomer | relative enthalpy (kJ/mol) |
| --- | --- |
| CC(=O)[C@@H](O)[C@H](O)CCC(=O)O | 4 |
| CC(=O)[C@@H](O)[C@@H](O)CCC(=O)O | 0 |

### C7H12N2O (±0.8 kJ/mol)

| isomer | relative enthalpy (kJ/mol) |
| --- | --- |
| N#C[C@@H]1CCC[C@H](CO)N1 | 5 |
| N#C[C@@H]1CCC[C@@H](CO)N1 | 0 |

### C6H9FO2 (±0.8 kJ/mol)

| isomer | relative enthalpy (kJ/mol) |
| --- | --- |
| CC#C[C@@H](O)[C@@H](O)CF | 0 |
| CC#C[C@@H](O)[C@H](O)CF | 3 |